Calculated effects of one substituent (isolated molecules, 298.15 K, ±2 kJ/mol)

**Bond dissociation enthalpy**

substituent: molecule; product; bond dissociation enthalpy (kJ/mol)
cyclopropyl: CC(C)CN(C)C(=O)CC1CC1; [CH2]N(CC(C)C)C(=O)CC1CC1 + [H]; 381.0
tert-butyl: CC(C)CN(C)C(=O)CC(C)(C)C; [CH2]N(CC(C)C)C(=O)CC(C)(C)C + [H]; 382.7
methyl: CCC(=O)N(C)CC(C)C; [CH2]N(CC(C)C)C(=O)CC + [H]; 382.8
ethyl: CCCC(=O)N(C)CC(C)C; [CH2]N(CC(C)C)C(=O)CCC + [H]; 383.0
H: CC(=O)N(C)CC(C)C; [CH2]N(CC(C)C)C(C)=O + [H]; 383.2
isopropyl: CC(C)CC(=O)N(C)CC(C)C; [CH2]N(CC(C)C)C(=O)CC(C)C + [H]; 383.7
mercapto: CC(C)CN(C)C(=O)CS; [CH2]N(CC(C)C)C(=O)CS + [H]; 383.7
vinyl: C=CCC(=O)N(C)CC(C)C; [CH2]N(CC(C)C)C(=O)CC=C + [H]; 383.8
amino: CC(C)CN(C)C(=O)CN; [CH2]N(CC(C)C)C(=O)CN + [H]; 384.1
oxiranyl: CC(C)CN(C)C(=O)CC1CO1; [CH2]N(CC(C)C)C(=O)CC1CO1 + [H]; 385.1
bromo: CC(C)CN(C)C(=O)CBr; [CH2]N(CC(C)C)C(=O)CBr + [H]; 386.1
methylthio: CSCC(=O)N(C)CC(C)C; [CH2]N(CC(C)C)C(=O)CSC + [H]; 386.5
methoxy: COCC(=O)N(C)CC(C)C; [CH2]N(CC(C)C)C(=O)COC + [H]; 386.5
chloro: CC(C)CN(C)C(=O)CCl; [CH2]N(CC(C)C)C(=O)CCl + [H]; 386.7
acetyl: CC(=O)CC(=O)N(C)CC(C)C; [CH2]N(CC(C)C)C(=O)CC(C)=O + [H]; 386.8
nitro: CC(C)CN(C)C(=O)C[N+](=O)[O-]; [CH2]N(CC(C)C)C(=O)C[N+](=O)[O-] + [H]; 386.9
formyl: CC(C)CN(C)C(=O)CC=O; [CH2]N(CC(C)C)C(=O)CC=O + [H]; 387.1
methylsulfonyl: CC(C)CN(C)C(=O)CS(C)(=O)=O; [CH2]N(CC(C)C)C(=O)CS(C)(=O)=O + [H]; 387.2
acetoxy: CC(=O)OCC(=O)N(C)CC(C)C; [CH2]N(CC(C)C)C(=O)COC(C)=O + [H]; 387.3
aminomethyl: CC(C)CN(C)C(=O)CCN; [CH2]N(CC(C)C)C(=O)CCN + [H]; 387.4
trifluoromethyl: CC(C)CN(C)C(=O)CC(F)(F)F; [CH2]N(CC(C)C)C(=O)CC(F)(F)F + [H]; 387.4
acetamido: CC(=O)NCC(=O)N(C)CC(C)C; [CH2]N(CC(C)C)C(=O)CNC(C)=O + [H]; 387.5
hydroxy: CC(C)CN(C)C(=O)CO; [CH2]N(CC(C)C)C(=O)CO + [H]; 387.7
ethynyl: C#CCC(=O)N(C)CC(C)C; C#CCC(=O)N([CH2])CC(C)C + [H]; 388.5
methoxycarbonyl: COC(=O)CC(=O)N(C)CC(C)C; [CH2]N(CC(C)C)C(=O)CC(=O)OC + [H]; 389.0
fluoro: CC(C)CN(C)C(=O)CF; [CH2]N(CC(C)C)C(=O)CF + [H]; 389.4
carboxy: CC(C)CN(C)C(=O)CC(=O)O; [CH2]N(CC(C)C)C(=O)CC(=O)O + [H]; 389.6
hydroxymethyl: CC(C)CN(C)C(=O)CCO; [CH2]N(CC(C)C)C(=O)CCO + [H]; 390.2
phenyl: CC(C)CN(C)C(=O)Cc1ccccc1; [CH2]N(CC(C)C)C(=O)Cc1ccccc1 + [H]; 390.4
carbamoyl: CC(C)CN(C)C(=O)CC(N)=O; [CH2]N(CC(C)C)C(=O)CC(N)=O + [H]; 390.5
dimethylamino: CC(C)CN(C)C(=O)CN(C)C; [CH2]N(CC(C)C)C(=O)CN(C)C + [H]; 390.6
cyano: CC(C)CN(C)C(=O)CC#N; [CH2]N(CC(C)C)C(=O)CC#N + [H]; 390.9

acetyl: CC(=O)CC(O)(C#N)C(N)=O; [CH2]C(C)=O + N#C[C](O)C(N)=O; 276.5
acetamido: CC(=O)NCC(O)(C#N)C(N)=O; [CH2]NC(C)=O + N#C[C](O)C(N)=O; 285.9
trifluoromethoxy: N#CC(O)(COC(F)(F)F)C(N)=O; N#C[C](O)C(N)=O + [CH2]OC(F)(F)F; 287.3
methyl: CCC(O)(C#N)C(N)=O; [CH2]C + N#C[C](O)C(N)=O; 295.3
H: CC(O)(C#N)C(N)=O; [CH3] + N#C[C](O)C(N)=O; 296.3
benzyl: N#CC(O)(CCc1ccccc1)C(N)=O; N#C[C](O)C(N)=O + [CH2]Cc1ccccc1; 299.4

**Proton affinity**

substituent: molecule; product; proton affinity (kJ/mol)
nitro: O=[N+]([O-])c1cncc(-c2ccccc2)c1; O=[N+]([O-])c1c[nH+]cc(-c2ccccc2)c1; 895.5
cyano: N#Cc1cncc(-c2ccccc2)c1; N#Cc1c[nH+]cc(-c2ccccc2)c1; 897.0
trifluoromethyl: FC(F)(F)c1cncc(-c2ccccc2)c1; FC(F)(F)c1c[nH+]cc(-c2ccccc2)c1; 913.8
methylsulfonyl: CS(=O)(=O)c1cncc(-c2ccccc2)c1; CS(=O)(=O)c1c[nH+]cc(-c2ccccc2)c1; 915.8
fluoro: Fc1cncc(-c2ccccc2)c1; Fc1c[nH+]cc(-c2ccccc2)c1; 923.1
formyl: O=Cc1cncc(-c2ccccc2)c1; O=Cc1c[nH+]cc(-c2ccccc2)c1; 925.4
chloro: Clc1cncc(-c2ccccc2)c1; Clc1c[nH+]cc(-c2ccccc2)c1; 925.9
bromo: Brc1cncc(-c2ccccc2)c1; Brc1c[nH+]cc(-c2ccccc2)c1; 927.6
carboxy: O=C(O)c1cncc(-c2ccccc2)c1; O=C(O)c1c[nH+]cc(-c2ccccc2)c1; 930.4
acetyl: CC(=O)c1cncc(-c2ccccc2)c1; CC(=O)c1c[nH+]cc(-c2ccccc2)c1; 936.1
carbamoyl: NC(=O)c1cncc(-c2ccccc2)c1; NC(=O)c1c[nH+]cc(-c2ccccc2)c1; 937.2
ethynyl: C#Cc1cncc(-c2ccccc2)c1; C#Cc1c[nH+]cc(-c2ccccc2)c1; 939.5
methoxycarbonyl: COC(=O)c1cncc(-c2ccccc2)c1; COC(=O)c1c[nH+]cc(-c2ccccc2)c1; 940.6
mercapto: Sc1cncc(-c2ccccc2)c1; Sc1c[nH+]cc(-c2ccccc2)c1; 941.8
H: c1ccc(-c2cccnc2)cc1; c1ccc(-c2ccc[nH+]c2)cc1; 947.5
hydroxy: Oc1cncc(-c2ccccc2)c1; Oc1c[nH+]cc(-c2ccccc2)c1; 947.7
acetoxy: CC(=O)Oc1cncc(-c2ccccc2)c1; CC(=O)Oc1c[nH+]cc(-c2ccccc2)c1; 949.0
vinyl: C=Cc1cncc(-c2ccccc2)c1; C=Cc1c[nH+]cc(-c2ccccc2)c1; 954.3
methylthio: CSc1cncc(-c2ccccc2)c1; CSc1c[nH+]cc(-c2ccccc2)c1; 956.6
methyl: Cc1cncc(-c2ccccc2)c1; Cc1c[nH+]cc(-c2ccccc2)c1; 959.5
methoxy: COc1cncc(-c2ccccc2)c1; COc1c[nH+]cc(-c2ccccc2)c1; 959.8
ethyl: CCc1cncc(-c2ccccc2)c1; CCc1c[nH+]cc(-c2ccccc2)c1; 962.0
phenyl: c1ccc(-c2cncc(-c3ccccc3)c2)cc1; c1ccc(-c2c[nH+]cc(-c3ccccc3)c2)cc1; 962.0
hydroxymethyl: OCc1cncc(-c2ccccc2)c1; OCc1c[nH+]cc(-c2ccccc2)c1; 963.5
acetamido: CC(=O)Nc1cncc(-c2ccccc2)c1; CC(=O)Nc1c[nH+]cc(-c2ccccc2)c1; 963.9
isopropyl: CC(C)c1cncc(-c2ccccc2)c1; CC(C)c1c[nH+]cc(-c2ccccc2)c1; 964.7
cyclopropyl: c1ccc(-c2cncc(C3CC3)c2)cc1; c1ccc(-c2c[nH+]cc(C3CC3)c2)cc1; 965.9
amino: Nc1cncc(-c2ccccc2)c1; Nc1c[nH+]cc(-c2ccccc2)c1; 968.4
tert-butyl: CC(C)(C)c1cncc(-c2ccccc2)c1; CC(C)(C)c1c[nH+]cc(-c2ccccc2)c1; 969.8
aminomethyl: NCc1cncc(-c2ccccc2)c1; NCc1c[nH+]cc(-c2ccccc2)c1; 969.9
dimethylamino: CN(C)c1cncc(-c2ccccc2)c1; CN(C)c1c[nH+]cc(-c2ccccc2)c1; 986.7